# Geometry, computed (gas phase, Å, at the energy minimum)

40
C14H17N5O4
H 0.8735 0.7837 -4.2987
H 2.8435 0.2142 4.7753
H 1.5858 2.8902 2.1714
H 1.3972 1.5283 -2.7615
N -1.4545 -1.4108 -1.1144
O -0.7920 4.0889 0.4806
H 2.2069 0.3599 2.3926
C -1.9148 0.0941 1.1463
C 0.6345 1.0173 3.4935
C -0.3257 1.0132 2.3552
H -2.1356 -3.8571 -2.1820
H -2.2659 1.7954 -0.1713
C 0.1070 -3.0101 -4.5740
H 3.9758 1.1158 3.7483
C 1.2615 0.5969 -3.3002
H 2.2012 0.0566 -3.3835
C -1.3987 -3.2933 -2.7289
H 0.4389 1.8806 4.1332
N 0.5054 -1.8007 -4.1326
N -2.7222 -0.9629 0.7660
O -1.0565 -0.1227 2.1967
C -0.6808 1.9323 1.4102
H -1.1174 -4.7383 -4.3035
C 2.9605 1.0958 4.1358
N 0.9758 3.6279 1.8310
C -0.8269 -3.7752 -3.9120
C -1.0001 -2.0540 -2.2666
H 0.5664 -3.3511 -5.4910
H 1.3664 4.5251 1.6031
H 2.8140 1.9823 4.7518
C -0.1764 3.3086 1.1869
C -1.7292 1.3356 0.6394
O 0.3207 -0.1482 -2.5293
N 2.0157 1.1271 3.0252
H -3.3493 -1.3622 1.4446
O -3.0432 -2.8922 -0.3827
C -2.4328 -1.8495 -0.2717
H 0.4588 0.1158 4.0907
H -1.0531 -0.5016 -0.9476
C -0.0344 -1.3561 -3.0262
SMILES: CNCc1oc(NC(=O)Nc2cccnc2OC)cc1C(N)=O

25
C6H13NO4S
O 1.8076 -0.2956 -1.3698
O -0.0633 -1.8843 -2.4644
H -2.0755 2.4835 -0.4711
O -1.8143 0.2418 1.1824
O 3.1060 -0.4206 1.0605
H 2.0542 -0.3115 3.6151
C 1.9826 -0.1957 1.5030
N 0.8722 -0.4928 0.7917
H -1.5514 0.0254 -2.3508
C -0.3059 -1.2959 -1.2054
H 2.4035 1.2834 2.9622
C 1.7594 0.4143 2.8595
H -0.4347 0.8938 -1.2639
H -3.7311 2.0912 0.0693
S -2.4305 0.1523 -0.1774
C -1.0824 0.0220 -1.3666
H 2.6661 -0.2226 -0.9288
H 1.5156 -2.0688 -0.3858
H -3.2799 1.8331 -1.6359
H 0.7217 0.6964 3.0206
C -2.9255 1.8183 -0.6071
H -0.0487 -0.2060 1.1163
H -0.9009 -2.0131 -0.6360
C 1.0310 -1.0970 -0.5032
H 0.7242 -1.4516 -2.8142
SMILES: CC(=O)N[C@H](O)[C@H](O)C[S@](C)=O

25
C6H13NO4S
C -0.2746 0.8800 0.1396
H 1.3292 -1.8734 0.2998
H 0.3956 1.3745 -0.5734
H -0.9079 -2.5942 -3.7399
H -0.8879 -1.0737 0.6796
H 0.6829 0.6659 2.0048
H -0.2574 3.4637 3.7524
O -0.5852 3.3998 1.0999
O 1.1764 -0.9370 0.5072
S -0.4336 -2.8781 -1.4253
C -0.1176 -0.6259 0.0392
H 0.8567 -2.6712 -3.4054
C -0.3227 -1.0790 -1.3991
C -0.1205 -3.0904 -3.1751
H -1.2544 -0.6789 -1.8000
C -0.0315 2.5878 1.8348
C 0.5262 2.9782 3.1763
N 0.0923 1.2888 1.4801
O 0.7838 -3.3704 -0.7107
H 0.5279 -0.7693 -2.0088
O -1.6069 1.1872 -0.1491
H -0.1318 -4.1584 -3.3760
H 1.3226 3.7026 3.0187
H 0.9154 2.1297 3.7333
H -1.6770 2.1420 -0.0033
SMILES: CC(=O)N[C@H](O)[C@H](O)C[S@@](C)=O

25
C6H13NO4S
H -1.6017 -1.6536 -2.9627
O 1.4884 -1.2970 -1.9073
C -0.5269 -1.6832 -3.1218
C 0.1066 -1.1459 0.6149
C 0.2626 -1.3951 -1.8726
H 0.7053 -2.0345 0.8192
C -0.5061 2.3512 2.4668
H -0.2435 -2.6698 -3.4823
H -0.4085 1.3714 2.9274
H 1.1000 0.1835 1.9073
O -0.9661 -1.1486 1.5009
C 0.5911 1.3608 0.1658
H -1.4456 -1.3653 -0.7695
H 0.4415 1.2141 -0.9047
H 0.4140 2.9258 2.5571
H 2.2849 -0.6198 -0.4847
S -0.9200 2.1634 0.7323
H -1.4996 -0.3466 1.3144
N -0.4475 -1.2451 -0.7406
H -0.2498 -0.9591 -3.8837
H -1.3313 2.8943 2.9195
H 1.3791 2.1054 0.2923
O 2.3587 -0.2223 0.4031
O -2.0332 1.1593 0.6829
C 1.0474 0.0568 0.8261
SMILES: CC(=O)N[C@H](O)[C@@H](O)C[S@](C)=O

25
C6H13NO4S
C -0.9389 -0.0071 1.6818
H -1.7779 2.6319 2.2443
H -3.1841 1.7316 1.5783
H 0.7215 -0.2347 -4.0188
O 0.1296 2.0033 0.3319
O -0.5524 -2.2115 0.0135
C -2.2856 2.2994 1.3414
H 1.4717 -2.1383 0.3567
H -2.5358 3.1474 0.7095
C 0.6155 -1.4680 0.2455
H -0.3785 -2.6898 -0.8099
C 0.4098 -0.7242 1.5646
O 0.8813 -2.2703 -2.3233
H 2.4081 -0.3163 -3.5260
H 0.3977 -1.5001 2.3312
H -1.7590 -0.7158 1.5782
H 1.0198 0.4213 -0.6874
C 1.0402 -1.0741 -2.0978
N 0.8980 -0.5667 -0.8535
O 1.4897 0.1268 1.8667
H -0.9742 0.4826 2.6552
H 1.3209 0.9747 1.4308
S -1.1742 1.2544 0.4094
C 1.3999 -0.0943 -3.1815
H 1.3570 0.9376 -2.8407
SMILES: CC(=O)N[C@H](O)[C@@H](O)C[S@@](C)=O

21
C8H12O
H 0.9856 -2.1494 0.1179
C -0.3731 -0.7081 -0.7015
C -2.0804 -1.9802 -2.1725
C 0.6047 -1.1598 0.3743
H -0.7759 0.2745 -0.4448
C 1.7858 -0.2015 0.5375
H 0.1464 -0.6104 -1.6576
O -1.1819 -2.8995 -1.5436
H 2.3320 -0.1358 -0.4062
H -3.1047 -2.3222 -2.2456
H 0.0824 -1.2496 1.3295
H 2.4824 -0.6016 1.2751
H 0.8373 3.7410 2.7630
H -1.6808 -1.4830 -3.0478
H 1.0849 4.3407 1.1241
C 1.3741 1.1418 0.9492
H -2.1307 -1.8285 0.0068
H -0.4855 3.6968 1.5991
C 1.0100 2.2399 1.2929
C 0.5897 3.5734 1.7164
C -1.5022 -1.6787 -0.8662
SMILES: CC#CCCC[C@H]1CO1